Bond dissociation enthalpies of C=C(C)CC(=N)CO, calculated (gas phase, 298.15 K, ±0.5 kcal/mol)

bond,radicals formed,bond dissociation enthalpy (kcal/mol)
C-C,[CH2]C(=C)C + N=[C]CO,78.8
C-H,C=C(C)CC(=N)[CH]O + [H],80.5
C-H,C=C(C)[CH]C(=N)CO + [H],85.5
C-O,[CH2]C(=N)CC(=C)C + [OH],88.1
C-H,[CH2]C(=C)CC(=N)CO + [H],88.8
C-C,C=C(C)C[C]=N + [CH2]O,89.3
C-C,C=[C]C + [CH2]C(=N)CO,90.9
N-H,C=C(C)CC(=[N])CO + [H],94.3
C-C,C=[C]CC(=N)CO + [CH3],100.4
O-H,C=C(C)CC(=N)C[O] + [H],108.3
C-H,[CH]=C(C)CC(=N)CO + [H],112.3